Calculated positions (Å), relaxed positions (Å), forces (meV/Å, ±9) and work on the way back, half of force times distance (meV), distorted molecules. Atoms in the order of the SMILES, hydrogens last

**C=C[C@H]([SiH3])O/C=C\c1ccc(Cl)cc1**

atom  x (Å)   y (Å)   z (Å)   x0 (Å)  y0 (Å)  z0 (Å)  Fx (meV/Å)  Fy (meV/Å)  Fz (meV/Å)  work (meV)
C1    -1.530  1.509   2.290   -1.530  1.509   2.290   31          11          18          0
C2    -0.405  2.216   2.398   -0.405  2.216   2.398   -22         -30         18          0
C3    0.791   2.048   1.517   0.791   2.048   1.517   -41         39          38          0
Si4   1.002   3.517   0.335   1.002   3.517   0.335   -4133       439         2347        0
O5    0.699   0.893   0.679   0.699   0.893   0.679   6           -13         -1          0
C6    0.915   -0.289  1.314   0.915   -0.289  1.314   0           -36         -17         0
C7    0.701   -1.487  0.753   0.701   -1.487  0.753   3           43          19          0
C8    0.171   -1.804  -0.570  0.171   -1.804  -0.570  -9          5           -33         0
C9    -0.184  -0.842  -1.527  -0.184  -0.842  -1.527  4           24          28          0
C10   -0.692  -1.218  -2.763  -0.692  -1.218  -2.763  4           -31         8           0
C11   -0.851  -2.565  -3.060  -0.851  -2.565  -3.060  5           -19         16          0
Cl12  -1.482  -3.033  -4.603  -1.482  -3.033  -4.603  -4          2           -5          0
C13   -0.508  -3.542  -2.136  -0.508  -3.542  -2.136  10          28          -1          0
C14   -0.001  -3.153  -0.904  -0.001  -3.153  -0.904  -5          -14         7           0
H15   -2.362  1.694   2.953   -2.362  1.694   2.953   -15         6           0           0
H16   -1.636  0.731   1.548   -1.636  0.731   1.548   -6          -7          -11         0
H17   -0.320  2.992   3.151   -0.320  2.992   3.151   1           -7          -10         0
H18   1.693   1.972   2.139   1.693   1.972   2.139   4           -3          1           0
H19   2.123   3.400   -0.305  2.276   3.384   -0.393  4271        -446        -2434       437
H20   1.007   4.758   1.133   1.007   4.758   1.133   -37         12          30          0
H21   -0.131  3.522   -0.606  -0.131  3.522   -0.606  -57         4           12          0
H22   1.295   -0.208  2.326   1.295   -0.208  2.326   -3          2           -4          0
H23   0.949   -2.331  1.381   0.949   -2.331  1.381   3           -5          7           0
H24   -0.062  0.206   -1.303  -0.062  0.206   -1.303  -2          -20         -5          0
H25   -0.964  -0.473  -3.495  -0.964  -0.473  -3.495  -6          22          -19         0
H26   -0.635  -4.586  -2.379  -0.635  -4.586  -2.379  -5          -3          -7          0
H27   0.266   -3.913  -0.181  0.266   -3.913  -0.181  2           -4          -1          0

Sum of the work: 437 meV. Energy above the relaxed shape: 382 meV

**NCOC(=O)OCC(N)=O**

atom  x (Å)   y (Å)   z (Å)   x0 (Å)  y0 (Å)  z0 (Å)  Fx (meV/Å)  Fy (meV/Å)  Fz (meV/Å)  work (meV)
N1    -2.989  0.655   2.310   -2.939  0.618   2.390   2017        -927        4848        261
C2    -2.076  1.215   1.449   -2.076  1.215   1.449   138         600         -1536       0
O3    -1.134  0.223   0.916   -1.134  0.223   0.916   2           -91         99          0
C4    -0.250  0.725   0.066   -0.250  0.725   0.066   9           -10         10          0
O5    -0.159  1.872   -0.279  -0.159  1.872   -0.279  12          20          -8          0
O6    0.541   -0.273  -0.353  0.541   -0.273  -0.353  -7          -5          3           0
C7    1.556   0.130   -1.278  1.556   0.130   -1.278  7           18          12          0
C8    2.342   -1.079  -1.739  2.342   -1.079  -1.739  -23         5           2           0
N9    1.943   -2.273  -1.251  1.943   -2.273  -1.251  33          -31         -19         0
O10   3.268   -0.927  -2.510  3.268   -0.927  -2.510  15          -7          -7          0
H11   -3.501  -0.115  1.984   -3.501  -0.115  1.984   -740        -925        -1022       0
H12   -2.441  0.250   3.186   -2.441  0.250   3.186   -1666       1214        -2229       0
H13   -1.491  2.007   1.906   -1.491  2.007   1.906   -59         -57         117         0
H14   -2.635  1.614   0.609   -2.635  1.614   0.609   288         174         -278        0
H15   1.109   0.611   -2.145  1.109   0.611   -2.145  0           -3          -9          0
H16   2.239   0.834   -0.809  2.239   0.834   -0.809  -4          -5          -4          0
H17   2.446   -3.093  -1.534  2.446   -3.093  -1.534  -13         24          7           0
H18   1.179   -2.336  -0.608  1.179   -2.336  -0.608  -11         5           11          0

Sum of the work: 261 meV. Energy above the relaxed shape: 286 meV

**[SiH3][C@H](c1ccccc1)c1ccncc1**

atom  x (Å)   y (Å)   z (Å)   x0 (Å)  y0 (Å)  z0 (Å)  Fx (meV/Å)  Fy (meV/Å)  Fz (meV/Å)  work (meV)
Si1   0.313   2.437   -0.628  0.281   2.477   -0.682  -433        878         -1512       65
C2    -0.493  0.919   0.029   -0.512  0.917   0.044   -792        302         -534        3
C3    0.340   0.282   1.030   0.353   0.259   1.093   3078        -1592       2224        108
C4    1.763   0.054   0.924   1.724   0.070   0.906   -3794       1748        -2656       112
C5    2.406   -0.594  1.946   2.496   -0.557  1.879   9024        1495        -7224       676
C6    1.945   -0.980  3.049   1.911   -1.000  3.058   -5907       -884        3810        126
C7    0.520   -0.775  3.170   0.548   -0.813  3.258   1873        -2275       5335        304
C8    -0.215  -0.171  2.264   -0.222  -0.191  2.283   -958        1416        -3037       -40
C9    -0.966  0.028   -1.101  -0.938  0.010   -1.087  2140        296         1684        39
C10   -2.040  0.301   -1.827  -2.081  0.312   -1.829  -4753       2298        -1423       111
C11   -2.467  -0.569  -2.912  -2.451  -0.510  -2.885  -1941       5483        2365        178
N12   -1.810  -1.554  -3.241  -1.771  -1.599  -3.255  2954        -4353       -571        160
C13   -0.725  -1.830  -2.455  -0.682  -1.885  -2.540  1332        -3404       -2722       238
C14   -0.207  -1.096  -1.445  -0.229  -1.126  -1.466  -7          -358        433         1
H15   -0.659  3.128   -1.535  -0.723  3.169   -1.513  61          -69         381         1
H16   1.394   2.118   -1.549  1.433   2.116   -1.530  522         -211        -36         10
H17   0.751   3.355   0.400   0.727   3.366   0.408   169         216         495         1
H18   -1.352  1.311   0.558   -1.424  1.271   0.534   -564        63          25          19
H19   2.156   0.427   -0.075  2.196   0.411   -0.006  361         -840        1671        72
H20   3.641   -0.752  1.666   3.556   -0.694  1.714   -3420       331         1076        181
H21   2.487   -1.467  3.769   2.510   -1.485  3.815   1088        -981        1649        59
H22   0.080   -1.117  4.188   0.082   -1.153  4.173   453         630         -1958       4
H23   -1.257  -0.016  2.380   -1.284  -0.054  2.442   -885        8           386         24
H24   -2.737  1.239   -1.580  -2.684  1.178   -1.587  1710        -2137       -524        112
H25   -3.335  -0.311  -3.495  -3.339  -0.284  -3.461  -304        181         -4          3
H26   -0.226  -2.790  -2.860  -0.138  -2.771  -2.838  -472        1632        1147        7
H27   0.677   -1.404  -0.871  0.657   -1.435  -0.930  -533        128         -481        18

Sum of the work: 2593 meV. Energy above the relaxed shape: 2606 meV

**O=N[C@H]([SiH3])CS**

atom  x (Å)   y (Å)   z (Å)   x0 (Å)  y0 (Å)  z0 (Å)  Fx (meV/Å)  Fy (meV/Å)  Fz (meV/Å)  work (meV)
O1    0.522   1.534   1.714   0.522   1.534   1.714   -5          19          27          0
N2    -0.364  1.520   0.891   -0.364  1.520   0.891   326         -259        -91         0
C3    -0.249  0.433   -0.106  -0.249  0.433   -0.106  190         -600        -445        0
Si4   -1.618  -0.811  0.350   -1.618  -0.811  0.350   -45         54          -1          0
C5    1.111   -0.294  -0.246  1.115   -0.222  -0.196  251         4357        3602        247
S6    2.417   0.875   -0.833  2.417   0.875   -0.833  -345        -498        -90         0
H7    -0.561  0.886   -1.051  -0.561  0.886   -1.051  -44         25          12          0
H8    -2.925  -0.138  0.398   -2.925  -0.138  0.398   -15         -17         6           0
H9    -1.288  -1.406  1.658   -1.288  -1.406  1.658   2           1           -7          0
H10   -1.613  -1.853  -0.694  -1.613  -1.853  -0.694  -1          1           4           0
H11   1.073   -1.117  -0.812  1.073   -1.117  -0.812  -153        -2995       -2064       0
H12   1.451   -0.515  0.797   1.451   -0.515  0.797   -234        -170        -905        0
H13   2.038   0.816   -2.114  2.038   0.816   -2.114  73          82          -46         0

Sum of the work: 247 meV. Energy above the relaxed shape: 231 meV

**C=CCC(CC(F)F)(OC)OC**

atom  x (Å)   y (Å)   z (Å)   x0 (Å)  y0 (Å)  z0 (Å)  Fx (meV/Å)  Fy (meV/Å)  Fz (meV/Å)  work (meV)
C1    2.648   -1.289  1.339   2.648   -1.289  1.339   2           19          28          0
C2    1.843   -1.135  0.289   1.843   -1.135  0.289   -18         28          -8          0
C3    1.268   0.178   -0.143  1.268   0.178   -0.143  29          -10         -2          0
C4    -0.253  0.148   -0.308  -0.253  0.148   -0.308  -12         -11         -35         0
C5    -0.988  -0.365  0.928   -0.988  -0.365  0.928   -102        -4          -28         0
C6    -0.582  0.254   2.240   -0.582  0.254   2.240   -3454       176         -786        0
F7    -1.248  -0.391  3.241   -1.248  -0.391  3.241   -87         -45         69          0
F8    -0.939  1.559   2.311   -0.939  1.559   2.311   -47         115         -11         0
O9    -0.785  1.423   -0.559  -0.785  1.423   -0.559  -9          3           11          0
C10   -0.239  2.109   -1.673  -0.239  2.109   -1.673  -9          10          15          0
O11   -0.464  -0.717  -1.407  -0.464  -0.717  -1.407  16          2           17          0
C12   -1.822  -0.938  -1.756  -1.822  -0.938  -1.756  16          22          -22         0
H13   2.936   -0.447  1.956   2.936   -0.447  1.956   -2          -5          -2          0
H14   3.050   -2.255  1.603   3.050   -2.255  1.603   4           -11         -1          0
H15   1.577   -1.993  -0.316  1.577   -1.993  -0.316  -5          -10         -12         0
H16   1.536   0.967   0.561   1.536   0.967   0.561   -6          4           3           0
H17   1.685   0.446   -1.116  1.685   0.446   -1.116  -5          -5          9           0
H18   -0.808  -1.436  1.014   -0.808  -1.436  1.014   5           -4          -1          0
H19   -2.057  -0.197  0.808   -2.057  -0.197  0.808   18          -10         -8          0
H20   0.396   0.187   2.442   0.481   0.182   2.459   3680        -236        758         163
H21   0.755   2.503   -1.455  0.755   2.503   -1.455  3           2           4           0
H22   -0.909  2.940   -1.872  -0.909  2.940   -1.872  -1          3           3           0
H23   -0.189  1.464   -2.550  -0.189  1.464   -2.550  8           -14         -22         0
H24   -2.375  0.000   -1.798  -2.375  0.000   -1.798  -3          0           -1          0
H25   -1.811  -1.397  -2.740  -1.811  -1.397  -2.740  0           1           2           0
H26   -2.310  -1.615  -1.055  -2.310  -1.615  -1.055  -19         -20         19          0

Sum of the work: 163 meV. Energy above the relaxed shape: 150 meV